**Isomers, calculated (isolated molecules, 298.15 K, machine-learned potential, ±0.03 eV)**

**C16H24BrN3O2**

isomer: relative enthalpy (eV)
- CC(C)(CBr)c1ccnn1C(=O)O[C@H]1CC[C@H]2CNC[C@H]2C1: 0.000
- COC(=O)[C@]12CC[C@@]1(Br)C[C@@](C(C)C)([C@H](C)n1cncn1)C2: 0.401
- C#C[C@]1([C@H](CN2CC[C@H](C=C)C2)[N+](=O)[O-])C[C@@H](Br)C[C@@H]1NC: 5.327

**C8H8ClN3O2**

- CC(=O)N(/C=N/O)c1ccnc(Cl)c1: 0.000
- CCc1nccnc1/C=C(\Cl)[N+](=O)[O-]: 2.204